## Geometry, calculated (isolated molecules, Å, at the energy minimum)

### O=C1OC[C@H](Cc2ccccc2)[C@@H]1CCl, C12H13ClO2

Rotational constants (GHz): 0.991, 0.328, 0.298

28
C12H13ClO2
O -1.63 -3.76 1.11
C -0.88 -2.86 1.30
O -0.02 -2.83 2.35
C 0.68 -1.57 2.40
C 0.58 -0.98 0.99
C 0.71 0.54 0.96
C 0.65 1.13 -0.42
C 1.48 0.68 -1.45
C 1.40 1.23 -2.72
C 0.49 2.25 -2.99
C -0.33 2.71 -1.97
C -0.25 2.16 -0.70
C -0.72 -1.60 0.46
C -2.00 -0.77 0.52
Cl -2.43 -0.28 2.19
H 0.19 -0.94 3.14
H 1.70 -1.78 2.70
H 1.39 -1.42 0.40
H -0.06 0.98 1.59
H 1.67 0.80 1.42
H 2.19 -0.11 -1.25
H 2.05 0.86 -3.50
H 0.43 2.67 -3.98
H -1.04 3.51 -2.17
H -0.90 2.52 0.09
H -0.62 -1.90 -0.58
H -1.91 0.14 -0.06
H -2.83 -1.37 0.16

### O=C1OC[C@H](Cc2ccccc2)[C@H]1S, C11H12O2S

Rotational constants (GHz): 1.435, 0.314, 0.280

26
C11H12O2S
O -1.21 -4.20 -0.10
C -0.54 -3.21 -0.16
O 0.14 -2.70 0.89
C 0.90 -1.56 0.49
C 0.22 -1.03 -0.78
C -0.94 -0.08 -0.45
C -0.47 1.21 0.17
C -0.66 1.46 1.53
C -0.19 2.63 2.11
C 0.49 3.57 1.33
C 0.68 3.33 -0.02
C 0.21 2.16 -0.60
C -0.31 -2.33 -1.38
S 0.98 -3.10 -2.41
H 0.90 -0.85 1.31
H 1.92 -1.88 0.29
H 0.93 -0.53 -1.43
H -1.64 -0.58 0.22
H -1.48 0.14 -1.38
H -1.19 0.73 2.13
H -0.35 2.82 3.16
H 0.85 4.48 1.78
H 1.20 4.06 -0.63
H 0.36 1.98 -1.66
H -1.23 -2.21 -1.95
H 0.42 -4.31 -2.45

### O=C1OC[C@H](Cc2ccccc2)[C@@H]1[SiH3], C11H14O2Si

Rotational constants (GHz): 1.318, 0.330, 0.290

28
C11H14O2Si
O -1.69 1.81 -3.41
C -1.64 1.25 -2.35
O -1.77 1.90 -1.17
C -1.75 0.96 -0.09
C -0.99 -0.26 -0.62
C 0.53 -0.10 -0.46
C 0.95 -0.08 0.99
C 1.31 1.11 1.62
C 1.67 1.12 2.96
C 1.69 -0.06 3.69
C 1.34 -1.25 3.07
C 0.98 -1.26 1.73
C -1.43 -0.23 -2.09
Si -0.36 -1.02 -3.42
H -2.78 0.71 0.17
H -1.26 1.44 0.76
H -1.32 -1.16 -0.11
H 0.85 0.82 -0.95
H 1.02 -0.93 -0.97
H 1.30 2.04 1.05
H 1.94 2.06 3.44
H 1.98 -0.05 4.73
H 1.36 -2.18 3.63
H 0.72 -2.20 1.25
H -2.42 -0.69 -2.18
H -1.11 -1.08 -4.68
H -0.03 -2.40 -2.98
H 0.90 -0.27 -3.60

### O=C1OC[C@H](Cl)[C@H]1Br, C4H4BrClO2

Rotational constants (GHz): 1.772, 0.823, 0.688

12
C4H4BrClO2
O -1.97 -0.58 1.64
C -1.00 -0.37 0.98
O 0.26 -0.33 1.49
C 1.21 -0.06 0.45
C 0.41 0.55 -0.69
Cl 0.19 2.31 -0.41
C -0.93 -0.12 -0.52
Br -0.91 -1.86 -1.39
H 1.67 -1.00 0.14
H 1.97 0.61 0.85
H 0.87 0.43 -1.66
H -1.78 0.42 -0.89

### O=C1OC[C@H](Cl)[C@H]1C1CCC1, C8H11ClO2

Rotational constants (GHz): 1.323, 0.764, 0.544

22
C8H11ClO2
O 1.40 1.35 -1.42
C 0.78 0.34 -1.52
O 1.13 -0.63 -2.41
C 0.19 -1.71 -2.37
C -0.44 -1.60 -0.99
Cl -2.03 -2.38 -0.91
C -0.47 -0.10 -0.76
C -0.52 0.31 0.70
C 0.71 0.09 1.61
C 0.32 1.39 2.34
C -0.50 1.80 1.10
H 0.72 -2.64 -2.54
H -0.56 -1.56 -3.15
H 0.18 -2.09 -0.24
H -1.32 0.32 -1.30
H -1.40 -0.17 1.14
H 1.63 0.21 1.05
H 0.75 -0.83 2.19
H 1.13 2.05 2.65
H -0.32 1.19 3.19
H 0.10 2.38 0.40
H -1.46 2.29 1.25

### O=C1OC[C@H](Cl)[C@H]1[N+](=O)[O-], C4H4ClNO4

Rotational constants (GHz): 1.453, 1.106, 0.715

14
C4H4ClNO4
O -0.07 -2.14 -1.37
C 0.29 -1.22 -0.72
O 1.55 -0.74 -0.70
C 1.66 0.38 0.20
C 0.24 0.91 0.32
Cl -0.01 1.83 1.81
C -0.56 -0.36 0.24
N -1.93 -0.20 -0.32
O -2.06 0.57 -1.26
O -2.81 -0.86 0.20
H 2.35 1.10 -0.24
H 2.04 0.04 1.16
H -0.02 1.55 -0.52
H -0.66 -0.86 1.20